Calculated conformers (gas phase, atoms numbered as in the SMILES, hydrogens last, machine-learned potential, ±0.1 kcal/mol)

**C=C[C@@H]1CO[C@@H](Cc2ccccc2)C1**

| conformer | shape | energy above the lowest (kcal/mol) |
| --- | --- | --- |
| 1 | C1-C2-C3-C4 -123°; O5-C6-C7-C8 66°; C6-C7-C8-C9 -78° | 0.00 |
| 2 | C1-C2-C3-C4 124°; O5-C6-C7-C8 66°; C6-C7-C8-C9 99° | 1.12 |
| 3 | C1-C2-C3-C4 -122°; O5-C6-C7-C8 -171°; C6-C7-C8-C9 76° | 1.14 |
| 4 | C1-C2-C3-C4 -8°; O5-C6-C7-C8 67°; C6-C7-C8-C9 99° | 1.35 |

**C=C[C@@H]1CO[C@H](Cc2ccccc2)C1**

| conformer | shape | energy above the lowest (kcal/mol) |
| --- | --- | --- |
| 1 | C1-C2-C3-C4 -121°; O5-C6-C7-C8 -64°; C6-C7-C8-C9 75° | 0.00 |
| 2 | C1-C2-C3-C4 -122°; O5-C6-C7-C8 176°; C6-C7-C8-C9 99° | 0.54 |
| 3 | C1-C2-C3-C4 121°; O5-C6-C7-C8 -64°; C6-C7-C8-C9 75° | 1.03 |
| 4 | C1-C2-C3-C4 -125°; O5-C6-C7-C8 177°; C6-C7-C8-C9 -79° | 1.03 |
| 5 | C1-C2-C3-C4 123°; O5-C6-C7-C8 175°; C6-C7-C8-C9 -77° | 1.46 |

**C=C[C@@H]1CO[C@H](F)C1**

| conformer | shape | energy above the lowest (kcal/mol) |
| --- | --- | --- |
| 1 | C1-C2-C3-C4 -119° | 0.00 |
| 2 | C1-C2-C3-C4 -119° | 0.04 |
| 3 | C1-C2-C3-C4 123° | 1.29 |
| 4 | C1-C2-C3-C4 -7° | 1.48 |
| 5 | C1-C2-C3-C4 103° | 2.01 |

**C=C[C@@H]1CO[C@@H](N=[N+]=[N-])C1**

| conformer | shape | energy above the lowest (kcal/mol) |
| --- | --- | --- |
| 1 | C1-C2-C3-C4 -121°; O5-C6-N7-N8 -59° | 0.00 |
| 2 | C1-C2-C3-C4 123°; O5-C6-N7-N8 -56° | 1.06 |
| 3 | C1-C2-C3-C4 8°; O5-C6-N7-N8 -64° | 2.04 |

**C=C[C@@H]1CO[C@H](N=[N+]=[N-])C1**

| conformer | shape | energy above the lowest (kcal/mol) |
| --- | --- | --- |
| 1 | C1-C2-C3-C4 -120°; O5-C6-N7-N8 62° | 0.00 |
| 2 | C1-C2-C3-C4 -118°; O5-C6-N7-N8 56° | 0.09 |
| 3 | C1-C2-C3-C4 125°; O5-C6-N7-N8 63° | 1.20 |
| 4 | C1-C2-C3-C4 -7°; O5-C6-N7-N8 64° | 1.43 |
| 5 | C1-C2-C3-C4 -9°; O5-C6-N7-N8 6° | 2.05 |

**C=C[C@@H]1CO[C@@H](NC(C)=O)C1**

| conformer | shape | energy above the lowest (kcal/mol) |
| --- | --- | --- |
| 1 | C1-C2-C3-C4 -122°; O5-C6-N7-C8 -164°; C6-N7-C8-C9 170° | 0.00 |
| 2 | C1-C2-C3-C4 -121°; O5-C6-N7-C8 -161°; C6-N7-C8-C9 168° | 0.05 |
| 3 | C1-C2-C3-C4 123°; O5-C6-N7-C8 -164°; C6-N7-C8-C9 171° | 0.91 |
| 4 | C1-C2-C3-C4 -8°; O5-C6-N7-C8 -164°; C6-N7-C8-C9 171° | 1.10 |
| 5 | C1-C2-C3-C4 -128°; O5-C6-N7-C8 62°; C6-N7-C8-C9 -171° | 1.24 |